**Calculated geometry of O=N[C@@H](CCl)Oc1ccccc1, C8H8ClNO2 (gas phase, Å, at the energy minimum)**

20
O=N[C@@H](CCl)Oc1ccccc1
O -0.419 2.386 -1.299
N -0.784 2.596 -0.175
C -1.227 1.344 0.558
C -2.681 1.580 0.897
Cl -3.250 0.403 2.096
O -1.123 0.184 -0.182
C 0.102 -0.434 -0.269
C 0.078 -1.718 -0.806
C 1.260 -2.428 -0.938
C 2.469 -1.866 -0.533
C 2.480 -0.586 0.000
C 1.300 0.143 0.132
H -0.616 1.326 1.465
H -3.287 1.468 0.003
H -2.810 2.574 1.314
H -0.872 -2.136 -1.107
H 1.238 -3.424 -1.356
H 3.390 -2.422 -0.635
H 3.412 -0.136 0.310
H 1.340 1.148 0.525

Rotational constants (GHz): 1.366, 0.491, 0.405